**Computed isomers (gas phase, 298.15 K, machine-learned potential, ±0.8 kJ/mol)**

C4H5NS:

| isomer | enthalpy above the lowest of these (kJ/mol) |
| --- | --- |
| CS/C=C/C#N | 0.7 |
| CS/C=C\C#N | 0.0 |

C13H16N2O2S:

| isomer | enthalpy above the lowest of these (kJ/mol) |
| --- | --- |
| O=C(O[C@@H]1CN[C@@H]2SCCC[C@@H]21)c1ccccn1 | 21.0 |
| O=C(O[C@@H]1CN[C@@H]2SCCC[C@H]21)c1ccccn1 | 11.0 |
| O=C(O[C@@H]1CN[C@H]2SCCC[C@H]12)c1ccccn1 | 6.1 |
| O=C(O[C@@H]1CN[C@H]2SCCC[C@@H]12)c1ccccn1 | 0.0 |

C8H17N:

| isomer | enthalpy above the lowest of these (kJ/mol) |
| --- | --- |
| CC[C@@H]1CCC[C@@H](C)N1 | 12.1 |
| CC[C@@H]1CCC[C@H](C)N1 | 0.0 |